Distorted molecules: computed positions (Å) and forces (eV/Å, ±0.009); atoms in the order of the SMILES, hydrogens last

## C=C[C@@H](N/C=C\c1ccco1)C(C)=O

Energy above the relaxed shape: 0.800 eV

{"atoms": ["C", "C", "C", "N", "C", "C", "C", "C", "C", "C", "O", "C", "C", "O", "H", "H", "H", "H", "H", "H", "H", "H", "H", "H", "H", "H", "H"],
 "positions": [[2.22, 1.555, -1.953], [1.945, 2.234, -0.897], [0.686, 2.087, -0.033], [-0.143, 1.026, -0.49], [-1.446, 0.966, -0.016], [-2.225, -0.204, 0.146], [-1.805, -1.547, -0.121], [-2.439, -2.75, -0.029], [-1.497, -3.758, -0.462], [-0.342, -3.16, -0.766], [-0.542, -1.815, -0.623], [1.104, 1.972, 1.443], [1.245, 0.542, 2.005], [1.392, 2.943, 2.04], [1.507, 0.766, -2.363], [3.138, 1.664, -2.493], [2.61, 2.933, -0.526], [0.111, 3.039, -0.088], [0.314, 0.151, -0.658], [-1.916, 1.867, 0.25], [-3.165, -0.106, 0.465], [-3.47, -2.868, 0.342], [-1.676, -4.828, -0.506], [0.59, -3.44, -1.134], [1.837, -0.047, 1.294], [0.203, 0.109, 2.107], [1.711, 0.608, 2.925]],
 "forces": [[-0.812, -3.033, -2.813], [-2.15, 0.296, 2.348], [0.149, 0.863, -0.501], [-1.242, 0.114, 0.081], [-0.572, -3.696, -0.042], [5.128, 1.737, -1.56], [0.779, -1.153, -0.715], [-0.637, -0.341, 0.281], [-1.283, -1.367, 0.58], [-1.758, 1.614, 0.289], [0.917, 1.559, 0.284], [0.032, -2.88, -1.463], [-2.106, 0.455, -2.034], [0.551, 2.273, 1.645], [0.993, 1.209, 0.579], [0.265, 0.18, -0.122], [1.289, 1.393, 0.672], [0.349, -0.481, -0.037], [-0.052, -0.375, 0.027], [-0.229, 1.183, 0.189], [-3.453, 0.505, 1.154], [0.821, -0.155, -0.359], [-0.008, 0.35, 0.064], [1.128, -0.462, -0.435], [-0.252, -0.045, 0.195], [1.246, 0.249, -0.157], [0.906, 0.004, 1.849]]}

## C[S@@](=O)[C@@H]1CC[C@H](C=O)C1

Energy above the relaxed shape: 1.413 eV

{"atoms": ["C", "S", "O", "C", "C", "C", "C", "C", "O", "C", "H", "H", "H", "H", "H", "H", "H", "H", "H", "H", "H", "H"],
 "positions": [[1.602, 1.938, 1.441], [0.94, 0.456, 1.801], [-0.526, 0.659, 2.093], [0.988, -0.24, 0.092], [0.239, 0.703, -0.894], [-0.603, -0.372, -1.754], [-1.021, -1.333, -0.72], [-2.216, -0.885, 0.113], [-3.01, -0.046, -0.277], [0.101, -1.551, 0.133], [2.755, 1.895, 1.097], [1.029, 2.597, 0.764], [1.678, 2.511, 2.457], [1.97, -0.401, -0.186], [-0.465, 1.305, -0.396], [0.956, 1.207, -1.494], [-1.374, 0.197, -2.3], [0.011, -0.786, -2.534], [-1.375, -2.237, -1.228], [-2.296, -1.359, 1.053], [-0.102, -1.862, 1.104], [0.821, -2.425, -0.326]],
 "forces": [[3.835, 4.782, 0.804], [-1.707, -3.019, 0.037], [0.936, -0.001, -0.24], [-3.437, 0.577, 1.054], [0.313, -3.353, -0.892], [0.611, 3.398, -0.343], [-3.205, -0.476, -1.195], [-0.34, 1.813, -2.188], [0.466, -0.776, 0.514], [5.919, -1.964, -1.335], [-2.65, -0.276, 0.567], [0.168, -0.604, 0.181], [-0.25, -0.917, -1.698], [1.991, -0.436, -0.426], [-0.671, 0.988, 0.596], [0.246, 0.837, -0.454], [-0.185, -0.568, 0.511], [0.496, -0.529, -0.06], [0.021, -0.237, 0.323], [-0.34, -0.657, 1.409], [-0.536, -0.493, 1.768], [-1.683, 1.912, 1.072]]}

## FC/N=C/CCl

Energy above the relaxed shape: 0.157 eV

{"atoms": ["F", "C", "N", "C", "C", "Cl", "H", "H", "H", "H", "H"],
 "positions": [[-1.303, -2.006, -0.076], [-1.746, -0.74, 0.29], [-0.694, 0.268, 0.285], [0.485, -0.014, -0.08], [1.556, 0.99, -0.01], [2.288, 1.136, -1.67], [-2.549, -0.378, -0.384], [-2.134, -0.831, 1.305], [0.722, -1.063, -0.4], [1.102, 1.967, 0.227], [2.335, 0.706, 0.617]],
 "forces": [[-0.307, 0.342, -0.181], [0.649, 0.63, -0.099], [-0.778, 0.017, 0.187], [-0.609, -2.147, -0.003], [-1.345, 1.397, -1.791], [-0.101, -0.002, 0.408], [0.541, -0.511, 0.206], [0.076, 0.118, -0.092], [0.112, 0.997, 0.152], [0.51, -0.499, 0.064], [1.251, -0.343, 1.148]]}

## NCc1cccc2ccccc12

Energy above the relaxed shape: 0.175 eV

{"atoms": ["N", "C", "C", "C", "C", "C", "C", "C", "C", "C", "C", "C", "H", "H", "H", "H", "H", "H", "H", "H", "H", "H", "H"],
 "positions": [[-2.544, 0.581, -1.681], [-2.327, 0.671, -0.235], [-0.888, 0.83, 0.189], [-0.424, 2.057, 0.596], [0.93, 2.26, 0.944], [1.816, 1.219, 0.881], [1.382, -0.068, 0.477], [2.284, -1.159, 0.421], [1.86, -2.405, 0.037], [0.506, -2.613, -0.303], [-0.389, -1.574, -0.259], [0.02, -0.271, 0.13], [-1.994, -0.176, -2.067], [-2.226, 1.356, -2.085], [-2.765, -0.214, 0.228], [-2.895, 1.524, 0.132], [-1.114, 2.89, 0.652], [1.26, 3.239, 1.259], [2.856, 1.36, 1.144], [3.318, -0.989, 0.689], [2.556, -3.23, -0.001], [0.174, -3.598, -0.599], [-1.423, -1.758, -0.513]],
 "forces": [[-1.358, -3.794, 1.977], [-0.067, -0.084, 0.026], [0.005, 0.022, -0.016], [0.004, 0.017, 0.003], [0.012, -0.035, 0.002], [-0.026, 0.031, 0.005], [0.013, -0.032, 0.009], [-0.021, -0.005, -0.024], [-0.022, 0.014, 0.013], [0.017, 0.008, -0.008], [0.018, -0.008, 0.011], [-0.012, -0.006, -0.009], [-0.069, -0.078, 0.045], [1.486, 3.928, -2.041], [0.004, 0.012, 0.014], [-0.006, 0.003, -0.003], [0.005, -0.008, -0.006], [0.004, 0.019, 0.004], [0.001, 0.001, -0.004], [0.018, -0.001, 0.007], [0.006, -0.002, -0.004], [-0.003, 0.001, 0.002], [-0.008, 0.001, -0.002]]}

## O=C(O)CC(Cl)Cl

Energy above the relaxed shape: 3.809 eV

{"atoms": ["O", "C", "O", "C", "C", "Cl", "Cl", "H", "H", "H", "H"],
 "positions": [[1.359, -1.097, 0.065], [0.406, -1.182, -0.245], [-0.371, -2.002, -1.125], [-0.58, -0.07, 0.215], [0.211, 1.311, 0.42], [-0.839, 2.482, 1.314], [0.796, 2.038, -1.049], [0.154, -2.828, -1.276], [-1.339, 0.266, -0.502], [-1.05, -0.181, 1.007], [1.16, 1.092, 0.967]],
 "forces": [[29.606, -0.359, 8.068], [-30.823, 0.926, -8.459], [2.397, -1.173, 0.86], [3.523, 4.202, -7.883], [0.469, -1.689, 1.116], [0.566, -0.678, -0.299], [-0.125, 0.094, -0.732], [-0.594, 0.826, -0.135], [0.111, -0.818, -0.279], [-4.019, -1.829, 7.619], [-1.111, 0.498, 0.127]]}

## C[S@@](=O)CC(=O)/C=C(\O)[S@@](C)=O

Energy above the relaxed shape: 1.145 eV

{"atoms": ["C", "S", "O", "C", "C", "O", "C", "C", "O", "S", "C", "O", "H", "H", "H", "H", "H", "H", "H", "H", "H", "H"],
 "positions": [[3.388, -1.073, -0.571], [3.074, -0.177, 0.93], [2.726, 1.213, 0.512], [1.532, -0.944, 1.443], [0.444, -0.829, 0.371], [0.287, -1.704, -0.416], [-0.343, 0.374, 0.369], [-1.276, 0.465, -0.585], [-1.613, -0.299, -1.531], [-2.303, 2.023, -0.726], [-3.857, 1.064, -0.484], [-1.977, 2.764, 0.475], [2.56, -1.02, -1.163], [3.598, -2.088, -0.213], [4.312, -0.625, -0.922], [1.18, -0.421, 2.39], [1.7, -1.973, 1.692], [-0.214, 1.166, 1.097], [-0.881, -1.155, -1.402], [-3.946, 0.405, -1.272], [-3.866, 0.759, 0.482], [-4.594, 1.902, -0.514]],
 "forces": [[2.145, -0.771, 2.512], [0.101, 1.346, 0.315], [0.148, -0.424, 0.214], [-1.376, 0.64, 0.78], [0.854, 3.188, 3.42], [-0.716, -3.17, -3.265], [0.519, -0.286, 0.594], [-1.279, 3.581, 0.581], [2.232, -4.848, -1.363], [0.527, -1.998, -0.584], [0.034, 4.617, -0.927], [-0.133, 1.126, 1.287], [-1.85, 0.15, -1.966], [-0.074, -0.004, -0.465], [-0.207, 0.011, -0.439], [0.68, -0.418, -1.23], [0.226, -0.615, -0.032], [-0.018, -0.1, -0.282], [-1.773, 1.974, -0.192], [-0.374, -1.543, -1.298], [0.149, -1.653, 2.705], [0.185, -0.805, -0.361]]}

## O=[N+]([O-])c1ccc(-c2ccc[nH]2)cc1

Energy above the relaxed shape: 0.406 eV

{"atoms": ["O", "N", "O", "C", "C", "C", "C", "C", "C", "C", "C", "N", "C", "C", "H", "H", "H", "H", "H", "H", "H", "H"],
 "positions": [[1.168, 3.578, -3.058], [1.233, 3.534, -1.856], [1.658, 4.409, -1.105], [0.77, 2.238, -1.199], [0.249, 1.202, -1.987], [-0.13, 0.064, -1.38], [-0.008, -0.095, 0.016], [-0.46, -1.332, 0.66], [-1.0, -2.451, 0.052], [-1.279, -3.412, 1.135], [-0.879, -2.798, 2.292], [-0.426, -1.517, 2.023], [0.448, 0.967, 0.786], [0.846, 2.148, 0.187], [0.233, 1.376, -3.06], [-0.483, -0.723, -1.967], [-1.133, -2.65, -1.015], [-1.655, -4.379, 0.991], [-0.935, -3.123, 3.315], [-0.118, -0.902, 2.674], [0.548, 0.926, 1.86], [1.294, 2.987, 0.767]],
 "forces": [[0.02, 0.368, -0.822], [-0.211, -1.375, 1.705], [-0.185, -0.189, -0.543], [0.062, 0.933, 0.142], [1.082, 2.327, -0.753], [0.197, -0.501, 1.473], [-0.689, -0.383, 0.39], [-0.065, 0.424, -0.865], [-0.061, -1.167, 1.353], [1.039, 2.354, -1.243], [-0.255, 0.387, 0.395], [-1.216, -3.149, -2.744], [0.292, 0.312, 0.02], [0.795, 1.048, -0.254], [-0.187, -0.283, 0.216], [-0.561, -1.135, -0.671], [0.056, 0.28, 0.607], [-0.422, -1.003, 0.102], [0.009, -0.123, 0.011], [1.009, 1.955, 2.016], [-0.107, -0.269, 0.058], [-0.602, -0.815, -0.589]]}

## COc1ccc(/C=C/N(C)CO)cc1

Energy above the relaxed shape: 0.515 eV

{"atoms": ["C", "O", "C", "C", "C", "C", "C", "C", "N", "C", "C", "O", "C", "C", "H", "H", "H", "H", "H", "H", "H", "H", "H", "H", "H", "H", "H", "H", "H"],
 "positions": [[-1.306, 0.15, 5.176], [-0.719, -0.919, 4.464], [-0.583, -0.759, 3.119], [-0.982, 0.372, 2.414], [-0.802, 0.424, 1.033], [-0.212, -0.625, 0.329], [0.025, -0.588, -1.116], [0.156, 0.549, -1.823], [0.291, 0.66, -3.199], [0.401, -0.57, -3.956], [1.12, 1.739, -3.65], [2.513, 1.493, -3.545], [0.164, -1.761, 1.063], [-0.013, -1.831, 2.432], [-0.597, 1.246, 5.058], [-1.326, -0.157, 6.217], [-2.325, 0.341, 4.835], [-1.448, 1.207, 2.915], [-1.157, 1.296, 0.5], [0.114, -1.545, -1.615], [0.134, 1.507, -1.315], [1.283, -1.155, -3.675], [-0.487, -1.176, -3.792], [0.471, -0.324, -5.013], [0.942, 1.908, -4.709], [0.841, 2.633, -3.087], [2.724, 1.374, -2.615], [0.614, -2.597, 0.543], [0.283, -2.707, 2.991]],
 "forces": [[1.916, 2.497, -0.391], [-0.09, 0.366, 0.229], [0.005, -0.006, -0.133], [-0.004, 0.001, -0.003], [-0.006, 0.001, -0.001], [0.005, -0.031, 0.026], [0.001, 0.0, -0.023], [0.001, -0.024, 0.023], [-0.002, -0.008, -0.024], [0.028, 0.015, 0.002], [0.024, 0.016, 0.025], [-0.02, 0.004, 0.003], [-0.008, 0.02, -0.006], [-0.012, 0.031, -0.001], [-2.105, -3.177, 0.37], [0.144, 0.144, -0.028], [0.133, 0.185, -0.074], [0.0, -0.006, 0.008], [0.004, -0.003, 0.003], [0.002, 0.011, 0.003], [0.004, 0.015, 0.003], [-0.005, 0.009, -0.009], [-0.023, -0.016, 0.008], [0.001, -0.002, 0.011], [-0.003, -0.005, -0.01], [0.003, -0.014, -0.008], [-0.003, 0.003, -0.009], [0.004, -0.007, -0.001], [0.007, -0.018, 0.007]]}